Bond dissociation enthalpy by substituent (calculated, gas phase, 298.15 K, ±2 kJ/mol):

substituent	molecule	product	bond dissociation enthalpy (kJ/mol)
ethynyl	C#CC(CC1CC1)C(=O)O	C#C[C](CC1CC1)C(=O)O + [H]	346
4-methylphenyl	Cc1ccc(C(CC2CC2)C(=O)O)cc1	Cc1ccc([C](CC2CC2)C(=O)O)cc1 + [H]	357
4-nitrophenyl	O=C(O)C(CC1CC1)c1ccc([N+](=O)[O-])cc1	O=C(O)[C](CC1CC1)c1ccc([N+](=O)[O-])cc1 + [H]	362
methyl	CC(CC1CC1)C(=O)O	C[C](CC1CC1)C(=O)O + [H]	380
hydroxymethyl	O=C(O)C(CO)CC1CC1	O=C(O)[C](CO)CC1CC1 + [H]	385
H	O=C(O)CCC1CC1	O=C(O)[CH]CC1CC1 + [H]	394